Reaction enthalpies from bond strengths, calculated (gas phase, 298.15 K, bond dissociation enthalpies in kcal/mol, machine-learned potential, ±0.5 kcal/mol)

Fc1ccc(C2CCC2C2CCC2)cc1 + S (hydrogen sulfide) -> Fc1ccc(S)cc1 + C1CC(C2CCC2)C1 (cyclobutylcyclobutane)
Broken: C-C in Fc1ccc(C2CCC2C2CCC2)cc1 105.7, S-H in S (hydrogen sulfide) 90.9
Formed: C-S in Fc1ccc(S)cc1 87.6, C-H in C1CC(C2CCC2)C1 (cyclobutylcyclobutane) 100.2
ΔH = 196.6 - 187.8 = 8.8 kcal/mol

N#CC1CCC1 (cyanocyclobutane) + N (ammonia) -> N#CC1CCC1N + [H][H] (hydrogen)
Broken: C-H in N#CC1CCC1 (cyanocyclobutane) 101.6, N-H in N (ammonia) 107.2
Formed: C-N in N#CC1CCC1N 91.0, H-H in [H][H] (hydrogen) 104.1
ΔH = 208.8 - 195.1 = 13.7 kcal/mol

N#CC1CCC1c1ccccc1 + CCl (chloromethane) -> C (methane) + N#CC1CCC1(Cl)c1ccccc1
Broken: H-C in N#CC1CCC1c1ccccc1 88.0, C-Cl in CCl (chloromethane) 83.6
Formed: H-C in C (methane) 104.7, C-Cl in N#CC1CCC1(Cl)c1ccccc1 71.9
ΔH = 171.6 - 176.6 = -5.0 kcal/mol

NC(=O)C1CCC1C=O + [H][H] (hydrogen) -> NC(=O)C1CCC1 (carbamoylcyclobutane) + C=O (formaldehyde)
Broken: C-C in NC(=O)C1CCC1C=O 87.1, H-H in [H][H] (hydrogen) 104.1
Formed: C-H in NC(=O)C1CCC1 (carbamoylcyclobutane) 100.5, C-H in C=O (formaldehyde) 88.1
ΔH = 191.2 - 188.6 = 2.6 kcal/mol

NC(=O)C1CCC1c1cccs1 + [H][H] (hydrogen) -> N (ammonia) + O=CC1CCC1c1cccs1
Broken: N-C in NC(=O)C1CCC1c1cccs1 99.2, H-H in [H][H] (hydrogen) 104.1
Formed: N-H in N (ammonia) 107.2, C-H in O=CC1CCC1c1cccs1 88.7
ΔH = 203.3 - 195.9 = 7.4 kcal/mol